A distorted molecule, calculated positions (Å) and forces (meV/Å, ±9). Atoms in the order of the SMILES, hydrogens last

## CC(=O)O[C@H](O)CC(=O)Cc1ccncc1

Energy above the relaxed shape: 503 meV

atom x y z Fx Fy Fz
C1 1.104 0.601 -2.591 -1275 990 -3103
C2 1.888 -0.163 -1.668 4407 -2239 1836
O3 3.103 -0.510 -1.804 -3541 1105 120
O4 1.210 -0.506 -0.562 -590 347 -291
C5 1.919 -1.202 0.486 -163 61 -621
O6 2.310 -2.444 0.058 45 -436 214
C7 0.936 -1.370 1.598 -1448 1480 -836
C8 0.471 -0.018 2.163 1710 620 181
O9 1.288 0.850 2.463 -809 -993 -379
C10 -0.994 0.230 2.326 -358 -420 207
C11 -1.577 0.558 0.997 -814 -1140 -1405
C12 -1.363 1.790 0.399 549 300 440
C13 -1.830 2.000 -0.884 -366 645 -317
N14 -2.527 1.104 -1.584 66 997 -703
C15 -2.763 -0.064 -1.028 -143 -1217 -309
C16 -2.282 -0.410 0.215 284 -533 2162
H17 1.656 0.664 -3.562 -344 3 872
H18 0.902 1.637 -2.270 95 -593 183
H19 0.120 0.118 -2.840 848 420 604
H20 2.726 -0.556 0.766 654 221 169
H21 3.000 -2.324 -0.596 175 166 -180
H22 0.077 -1.924 1.233 -43 -153 -95
H23 1.371 -1.903 2.379 853 -957 1333
H24 -1.472 -0.652 2.758 -34 7 -88
H25 -1.120 1.059 2.996 1 374 350
H26 -0.787 2.571 0.908 -301 -335 -167
H27 -1.689 2.981 -1.354 24 -468 83
H28 -3.314 -0.801 -1.635 239 469 390
H29 -2.494 -1.427 0.660 277 1275 -649